# Bond lengths and angles, computed (gas phase, atoms numbered as in the SMILES, hydrogens last)

## CN(c1nnc(CNc2cnn(C(=O)C(F)F)n2)o1)C(F)(F)F

bond,length (Å)
C1-N2,1.469
N2-C3,1.378
C3:N4,1.290
N4:N5,1.406
N5:C6,1.282
C6-C7,1.483
C7-N8,1.445
N8-C9,1.363
C9:C10,1.427
C10:N11,1.312
N11:N12,1.343
N12-C13,1.400
C13=O14,1.194
C13-C15,1.538
C15-F16,1.355
C15-F17,1.340
N12:N18,1.351
C6:O19,1.361
N2-C20,1.419
C20-F21,1.324
C20-F22,1.326
C20-F23,1.342
O19:C3,1.352
N18:C9,1.319
C1-H24,1.083
C1-H25,1.090
C1-H26,1.082
C7-H27,1.091
C7-H28,1.095
N8-H29,1.007
C10-H30,1.075
C15-H31,1.086

angle,value (degrees)
C1-N2-C3,113.7
C1-N2-C20,116.4
C3-N2-C20,117.1
N2-C3-N4,126.6
N2-C3-O19,119.3
N4-C3-O19,114.0
C3-N4-N5,104.9
N4-N5-C6,106.4
N5-C6-C7,128.0
N5-C6-O19,113.1
C7-C6-O19,118.9
C6-C7-N8,108.0
C7-N8-C9,117.8
N8-C9-C10,128.5

## NCCC(=S)c1ccco1

bond,length (Å)
N1-C2,1.451
C2-C3,1.546
C3-C4,1.499
C4=S5,1.638
C4-C6,1.443
C6:C7,1.370
C7:C8,1.419
C8:C9,1.361
C9:O10,1.350
O10:C6,1.372
N1-H11,1.012
N1-H12,1.012
C2-H13,1.090
C2-H14,1.090
C3-H15,1.088
C3-H16,1.091
C7-H17,1.075
C8-H18,1.075
C9-H19,1.074

angle,value (degrees)
N1-C2-C3,116.1
C2-C3-C4,111.2
C3-C4-S5,122.1
C3-C4-C6,116.9
S5-C4-C6,120.9
C4-C6-C7,133.0
C4-C6-O10,117.6
C7-C6-O10,109.4
C6-C7-C8,106.7
C7-C8-C9,106.0
C8-C9-O10,111.0
C9-O10-C6,106.9